Calculated reaction energies (gas phase, 298.15 K, ±0.02 to 0.05 eV)

| reaction | ΔH (eV) | Gibbs energy of reaction (eV) | log10 K |
| --- | --- | --- | --- |
| O=Cc1cc(Cc2ccccc2)n[nH]1 + CO = COC(O)c1cc(Cc2ccccc2)n[nH]1 | -0.377 | 0.174 | -2.9 |
| CP(C)C1C=CC=CC1=O + Br = CP(C)C1CC(Br)C=CC1=O | -0.426 | 0.047 | -0.8 |
| CP(C)C1C=CC=CC1=O + [H][H] = CP(C)C1C=CC=CC1O | -0.323 | 0.047 | -0.8 |
| CCC(=O)CC(C)(C)C + NO = CCC(CC(C)(C)C)=NO + O | -0.425 | -0.346 | 5.9 |
| CCC(=O)CC(C)(C)C + C = CC + CC(=O)CC(C)(C)C | 0.124 | 0.069 | -1.2 |
| Nc1cc(S)cc(CO)n1 + O[N+](=O)[O-] = Nc1cc(S)c([N+](=O)[O-])c(CO)n1 + O | -1.112 | -1.015 | 17.2 |
| Nc1cc(S)cc(CO)n1 + ClCl = Nc1nc(CO)cc(S)c1Cl + Cl | -1.273 | -1.242 | 21.0 |
| CC1CSC([N+](=O)[O-])Cc2cc([N+](=O)[O-])c(OC#N)nc21 + ClCl = N#COc1nc2c(cc1[N+](=O)[O-])CC([N+](=O)[O-])SCC2CCl + Cl | -1.189 | -1.162 | 19.6 |
| CC1CSC([N+](=O)[O-])Cc2cc([N+](=O)[O-])c(OC#N)nc21 + ClCl = CC1CSC([N+](=O)[O-])Cc2c1nc(OC#N)c([N+](=O)[O-])c2Cl + Cl | -0.989 | -0.984 | 16.6 |
| C#CC(C)(C)CN + C = C#CC(C)(C)C + CN | 0.232 | 0.173 | -2.9 |
| C#CC(C)(C)CN + C = C#CC + CC(C)CN | 0.214 | 0.144 | -2.4 |
| CCCOc1cccc(C(=O)OC)c1 + C = CCC + COC(=O)c1cccc(OC)c1 | 0.257 | 0.186 | -3.1 |
| CCCOc1cccc(C(=O)OC)c1 + O[N+](=O)[O-] = CCCOc1cccc(C(=O)OC)c1[N+](=O)[O-] + O | -0.924 | -0.855 | 14.5 |
| CSc1ccc(C2CC2)cc1 + ClCl = CSc1ccc(C2CC2)cc1Cl + Cl | -1.261 | -1.224 | 20.7 |
| CSc1ccc(C2CC2)cc1 + [H][H] = CSc1ccc(C(C)C)cc1 | -1.586 | -1.247 | 21.1 |